Conformers (calculated, isolated molecules, atoms numbered as in the SMILES, hydrogens last, machine-learned potential, ±0.1 kcal/mol)

CCC[C@@H](C)c1cccc([P@@](C)CC(=O)O)c1:

{"conformer": "1", "shape": "C1-C2-C3-C4 180°; C2-C3-C4-C5 176°; C3-C4-C6-C7 -61°; C9-C10-P11-C12 168°; C10-P11-C13-C14 -41°", "delta_e_kcal_per_mol": 0.00}
{"conformer": "2", "shape": "C1-C2-C3-C4 -60°; C2-C3-C4-C5 -180°; C3-C4-C6-C7 -59°; C9-C10-P11-C12 166°; C10-P11-C13-C14 -39°", "delta_e_kcal_per_mol": 1.50}
{"conformer": "3", "shape": "C1-C2-C3-C4 -60°; C2-C3-C4-C5 -180°; C3-C4-C6-C7 -59°; C9-C10-P11-C12 158°; C10-P11-C13-C14 -52°", "delta_e_kcal_per_mol": 1.61}
{"conformer": "4", "shape": "C1-C2-C3-C4 -61°; C2-C3-C4-C5 -180°; C3-C4-C6-C7 121°; C9-C10-P11-C12 171°; C10-P11-C13-C14 -179°", "delta_e_kcal_per_mol": 1.81}
{"conformer": "5", "shape": "C1-C2-C3-C4 178°; C2-C3-C4-C5 71°; C3-C4-C6-C7 139°; C9-C10-P11-C12 21°; C10-P11-C13-C14 -30°", "delta_e_kcal_per_mol": 2.00}

CCC[C@@H](C)c1cccc([P@](C)CC(=O)O)c1:

{"conformer": "1", "shape": "C1-C2-C3-C4 -179°; C2-C3-C4-C5 176°; C3-C4-C6-C7 120°; C9-C10-P11-C12 -159°; C10-P11-C13-C14 41°", "delta_e_kcal_per_mol": 0.00}
{"conformer": "2", "shape": "C1-C2-C3-C4 174°; C2-C3-C4-C5 60°; C3-C4-C6-C7 102°; C9-C10-P11-C12 9°; C10-P11-C13-C14 42°", "delta_e_kcal_per_mol": 1.37}
{"conformer": "3", "shape": "C1-C2-C3-C4 -180°; C2-C3-C4-C5 175°; C3-C4-C6-C7 119°; C9-C10-P11-C12 11°; C10-P11-C13-C14 179°", "delta_e_kcal_per_mol": 1.95}
{"conformer": "4", "shape": "C1-C2-C3-C4 -179°; C2-C3-C4-C5 175°; C3-C4-C6-C7 118°; C9-C10-P11-C12 118°; C10-P11-C13-C14 -87°", "delta_e_kcal_per_mol": 2.80}
{"conformer": "5", "shape": "C1-C2-C3-C4 -61°; C2-C3-C4-C5 -180°; C3-C4-C6-C7 -61°; C9-C10-P11-C12 172°; C10-P11-C13-C14 -92°", "delta_e_kcal_per_mol": 3.37}